**Bond strengths, calculated (isolated molecules, 298.15 K, from a machine-learned potential, ±2 kJ/mol)**

ClCC=Cc1ccc(Cl)cc1:

bond,radicals formed,bond dissociation enthalpy (kJ/mol)
C-Cl,[Cl] + [CH2]C=Cc1ccc(Cl)cc1,271.5
C-C,[CH2]Cl + [CH]=Cc1ccc(Cl)cc1,415.5
C-C,[CH]=CCCl + Clc1cc[c]cc1,492.8
C-Cl,ClCC=Cc1cc[c]cc1 + [Cl],406.6
C-H,Cl[CH]C=Cc1ccc(Cl)cc1 + [H],333.7
C-H,ClC[C]=Cc1ccc(Cl)cc1 + [H],453.1
C-H,ClCC=[C]c1ccc(Cl)cc1 + [H],436.5
C-H,ClCC=Cc1[c]cc(Cl)cc1 + [H],471.5
C-H,ClCC=Cc1c[c]c(Cl)cc1 + [H],478.9

COC(=O)c1cccc(OCO)c1:

bond,radicals formed,bond dissociation enthalpy (kJ/mol)
C-O,[CH3] + [O]C(=O)c1cccc(OCO)c1,365.7
C-O,C[O] + O=[C]c1cccc(OCO)c1,420.0
C-C,CO[C]=O + OCOc1c[c]ccc1,449.8
C-O,COC(=O)c1c[c]ccc1 + [O]CO,418.7
C-O,COC(=O)c1cccc([O])c1 + [CH2]O,296.0
C-O,[CH2]Oc1cccc(C(=O)OC)c1 + [OH],410.4
C-H,[CH2]OC(=O)c1cccc(OCO)c1 + [H],414.9
C-H,COC(=O)c1[c]ccc(OCO)c1 + [H],479.5
C-H,COC(=O)c1c[c]cc(OCO)c1 + [H],472.3
C-H,COC(=O)c1cc[c]c(OCO)c1 + [H],473.7
C-H,COC(=O)c1cccc(O[CH]O)c1 + [H],409.2
O-H,COC(=O)c1cccc(OC[O])c1 + [H],442.4
C-H,COC(=O)c1[c]c(OCO)ccc1 + [H],473.9

C=C(C1CO1)C1CO1:

bond,radicals formed,bond dissociation enthalpy (kJ/mol)
C-C,C=[C]C1CO1 + [CH]1CO1,440.7
C-H,[CH]=C(C1CO1)C1CO1 + [H],474.9
C-H,C=C([C]1CO1)C1CO1 + [H],392.5
C-H,C=C(C1[CH]O1)C1CO1 + [H],437.1